# Calculated tautomers (gas phase, 298.15 K, machine-learned potential, ±0.3 kcal/mol)

tautomer A,tautomer B,ΔH (A to B) (kcal/mol),ΔG (A to B) (kcal/mol)
N=CCB(O)O,NC=CB(O)O,0.6,0.6
N=CCBr,NC=CBr,-0.5,-0.3
N=CCC(F)(F)F,NC=CC(F)(F)F,-1.3,-1.1
N=CCC1CCC1,NC=CC1CCC1,1.6,1.4